**Effects of one substituent, computed (isolated molecules, 298.15 K, ±2 kJ/mol)**

Bond dissociation enthalpy

substituent	molecule	product	bond dissociation enthalpy (kJ/mol)
formyl	O=CC(F)NC(=O)c1ccccc1	[NH]C(F)C=O + O=[C]c1ccccc1	402
fluoro	O=C(NC(F)F)c1ccccc1	O=[C]c1ccccc1 + [NH]C(F)F	410
acetoxy	CC(=O)OC(F)NC(=O)c1ccccc1	CC(=O)OC([NH])F + O=[C]c1ccccc1	409
phenyl	O=C(NC(F)c1ccccc1)c1ccccc1	O=[C]c1ccccc1 + [NH]C(F)c1ccccc1	404
methyl	CC(F)NC(=O)c1ccccc1	CC([NH])F + O=[C]c1ccccc1	399

substituent	molecule	product	bond dissociation enthalpy (kJ/mol)
dimethylphosphino	CP(C)C(=O)CC1CC1	CP(C)C(=O)[CH]C1CC1 + [H]	365
ethynyl	C#CC(=O)CC1CC1	C#CC(=O)[CH]C1CC1 + [H]	364
carboxymethyl	O=C(O)CC(=O)CC1CC1	O=C(O)CC(=O)[CH]C1CC1 + [H]	364
H	O=CCC1CC1	O=C[CH]C1CC1 + [H]	362
isopropyl	CC(C)C(=O)CC1CC1	CC(C)C(=O)[CH]C1CC1 + [H]	365

Proton affinity

substituent	molecule	product	proton affinity (kJ/mol)
mercapto	CCCOC(=O)CS	CCCOC(=[OH+])CS	828
nitrosooxy	CCCOC(=O)CON=O	CCCOC(=[OH+])CON=O	841
ethyl	CCCOC(=O)CCC	CCCOC(=[OH+])CCC	847
tert-butyl	CCCOC(=O)CC(C)(C)C	CCCOC(=[OH+])CC(C)(C)C	859
methoxycarbonyl	CCCOC(=O)CC(=O)OC	CCCOC(=[OH+])CC(=O)OC	889